Reaction enthalpies from bond strengths, computed (isolated molecules, 298.15 K, bond dissociation enthalpies in kJ/mol, machine-learned potential, ±2 kJ/mol)

CC(C)c1ncc(Br)cn1 + O -> CC(C)O + Brc1cncnc1
Broken: C-C in CC(C)c1ncc(Br)cn1 425, O-H in O 496
Formed: C-O in CC(C)O 399, C-H in Brc1cncnc1 459
ΔH = 921 - 858 = 63 kJ/mol

Cc1ccc(C=C(O)C[N+](=O)[O-])cc1 + OO -> Cc1ccc(O)cc1 + O=[N+]([O-])CC(O)=CO
Broken: C-C in Cc1ccc(C=C(O)C[N+](=O)[O-])cc1 507, O-O in OO 210
Formed: C-O in Cc1ccc(O)cc1 465, C-O in O=[N+]([O-])CC(O)=CO 463
ΔH = 717 - 928 = -211 kJ/mol